**Electron affinities of radicals, calculated (isolated molecules, 298.15 K, ±0.016 eV)**

radical: anion | electron affinity (eV)
- C=C(C)[NH]: C=C(C)[NH-] | 1.216